## Effects of one substituent (computed, isolated molecules, 298.15 K, from a machine-learned potential, ±2 kJ/mol)

### Bond dissociation enthalpy

| substituent | molecule | product | bond dissociation enthalpy (kJ/mol) |
| --- | --- | --- | --- |
| phenyl | O=C(Cc1ccccc1)c1cccc(S)c1 | O=C(Cc1ccccc1)c1cc[c]c(S)c1 + [H] | 473.4 |
| methylthio | CSCC(=O)c1cccc(S)c1 | CSCC(=O)c1cc[c]c(S)c1 + [H] | 473.5 |
| acetyl | CC(=O)CC(=O)c1cccc(S)c1 | CC(=O)CC(=O)c1cc[c]c(S)c1 + [H] | 473.6 |
| aminomethyl | NCCC(=O)c1cccc(S)c1 | NCCC(=O)c1cc[c]c(S)c1 + [H] | 473.7 |
| ethynyl | C#CCC(=O)c1cccc(S)c1 | C#CCC(=O)c1cc[c]c(S)c1 + [H] | 473.7 |
| ethyl | CCCC(=O)c1cccc(S)c1 | CCCC(=O)c1cc[c]c(S)c1 + [H] | 473.8 |
| methyl | CCC(=O)c1cccc(S)c1 | CCC(=O)c1cc[c]c(S)c1 + [H] | 473.8 |
| H | CC(=O)c1cccc(S)c1 | CC(=O)c1cc[c]c(S)c1 + [H] | 473.8 |
| hydroxymethyl | O=C(CCO)c1cccc(S)c1 | O=C(CCO)c1cc[c]c(S)c1 + [H] | 473.9 |
| hydroxy | O=C(CO)c1cccc(S)c1 | O=C(CO)c1cc[c]c(S)c1 + [H] | 473.9 |
| bromo | O=C(CBr)c1cccc(S)c1 | O=C(CBr)c1cc[c]c(S)c1 + [H] | 474.0 |
| dimethylamino | CN(C)CC(=O)c1cccc(S)c1 | CN(C)CC(=O)c1cc[c]c(S)c1 + [H] | 474.0 |
| acetoxy | CC(=O)OCC(=O)c1cccc(S)c1 | CC(=O)OCC(=O)c1cc[c]c(S)c1 + [H] | 474.1 |
| methoxy | COCC(=O)c1cccc(S)c1 | COCC(=O)c1cc[c]c(S)c1 + [H] | 474.5 |
| cyclopropyl | O=C(CC1CC1)c1cccc(S)c1 | O=C(CC1CC1)c1cc[c]c(S)c1 + [H] | 474.8 |
| methoxycarbonyl | COC(=O)CC(=O)c1cccc(S)c1 | COC(=O)CC(=O)c1cc[c]c(S)c1 + [H] | 475.1 |
| acetamido | CC(=O)NCC(=O)c1cccc(S)c1 | CC(=O)NCC(=O)c1cc[c]c(S)c1 + [H] | 475.1 |
| methylsulfonyl | CS(=O)(=O)CC(=O)c1cccc(S)c1 | CS(=O)(=O)CC(=O)c1cc[c]c(S)c1 + [H] | 475.2 |
| cyano | N#CCC(=O)c1cccc(S)c1 | N#CCC(=O)c1cc[c]c(S)c1 + [H] | 475.5 |
| nitro | O=C(C[N+](=O)[O-])c1cccc(S)c1 | O=C(C[N+](=O)[O-])c1cc[c]c(S)c1 + [H] | 475.9 |

| substituent | molecule | product | bond dissociation enthalpy (kJ/mol) |
| --- | --- | --- | --- |
| tert-butyl | CC(C)(C)N1CCN(C(F)(F)F)CC1 | CC(C)(C)N1[CH]CN(C(F)(F)F)CC1 + [H] | 386.7 |
| phenyl | FC(F)(F)N1CCN(c2ccccc2)CC1 | FC(F)(F)N1C[CH]N(c2ccccc2)CC1 + [H] | 389.5 |
| H | FC(F)(F)N1CCNCC1 | FC(F)(F)N1C[CH]NCC1 + [H] | 390.3 |
| ethyl | CCN1CCN(C(F)(F)F)CC1 | CCN1[CH]CN(C(F)(F)F)CC1 + [H] | 390.8 |
| dimethylamino | CN(C)N1CCN(C(F)(F)F)CC1 | CN(C)N1[CH]CN(C(F)(F)F)CC1 + [H] | 390.9 |
| acetyl | CC(=O)N1CCN(C(F)(F)F)CC1 | CC(=O)N1[CH]CN(C(F)(F)F)CC1 + [H] | 390.9 |
| methyl | CN1CCN(C(F)(F)F)CC1 | CN1[CH]CN(C(F)(F)F)CC1 + [H] | 391.0 |
| methylthio | CSN1CCN(C(F)(F)F)CC1 | CSN1[CH]CN(C(F)(F)F)CC1 + [H] | 393.8 |
| amino | NN1CCN(C(F)(F)F)CC1 | NN1[CH]CN(C(F)(F)F)CC1 + [H] | 395.1 |
| carbamoyl | NC(=O)N1CCN(C(F)(F)F)CC1 | NC(=O)N1[CH]CN(C(F)(F)F)CC1 + [H] | 395.8 |
| nitro | O=[N+]([O-])N1CCN(C(F)(F)F)CC1 | O=[N+]([O-])N1[CH]CN(C(F)(F)F)CC1 + [H] | 396.9 |
| ethynyl | C#CN1CCN(C(F)(F)F)CC1 | C#CN1[CH]CN(C(F)(F)F)CC1 + [H] | 397.0 |
| carboxy | O=C(O)N1CCN(C(F)(F)F)CC1 | O=C(O)N1[CH]CN(C(F)(F)F)CC1 + [H] | 397.3 |
| formyl | O=CN1CCN(C(F)(F)F)CC1 | O=CN1[CH]CN(C(F)(F)F)CC1 + [H] | 397.4 |
| mercapto | FC(F)(F)N1CCN(S)CC1 | FC(F)(F)N1C[CH]N(S)CC1 + [H] | 398.0 |
| methylsulfonyl | CS(=O)(=O)N1CCN(C(F)(F)F)CC1 | CS(=O)(=O)N1[CH]CN(C(F)(F)F)CC1 + [H] | 400.7 |
| acetoxy | CC(=O)ON1CCN(C(F)(F)F)CC1 | CC(=O)ON1[CH]CN(C(F)(F)F)CC1 + [H] | 401.3 |
| cyano | N#CN1CCN(C(F)(F)F)CC1 | N#CN1[CH]CN(C(F)(F)F)CC1 + [H] | 402.5 |
| trifluoromethyl | FC(F)(F)N1CCN(C(F)(F)F)CC1 | FC(F)(F)N1[CH]CN(C(F)(F)F)CC1 + [H] | 404.4 |
| hydroxy | ON1CCN(C(F)(F)F)CC1 | ON1[CH]CN(C(F)(F)F)CC1 + [H] | 404.8 |

### Exchange of chlorine for hydroxyl with O

| substituent | molecule | product | reaction enthalpy (kJ/mol) |
| --- | --- | --- | --- |
| fluoro | FCCl | OCF + Cl | -11.0 |
| phenoxy | ClCOc1ccccc1 | OCOc1ccccc1 + Cl | 0.5 |
| methylsulfonyl | CS(=O)(=O)CCl | CS(=O)(=O)CO + Cl | 3.9 |
| methoxycarbonyl | COC(=O)CCl | COC(=O)CO + Cl | 3.9 |
| formyl | O=CCCl | O=CCO + Cl | 8.1 |
| mercapto | SCCl | OCS + Cl | 10.7 |
| trifluoromethyl | FC(F)(F)CCl | OCC(F)(F)F + Cl | 12.9 |
| carboxymethyl | O=C(O)CCCl | O=C(O)CCO + Cl | 14.2 |
| carbamoyl | NC(=O)CCl | NC(=O)CO + Cl | 15.1 |
| ethynyl | C#CCCl | C#CCO + Cl | 19.6 |
| 2-hydroxyethyl | OCCCCl | OCCCO + Cl | 23.3 |
| vinyl | C=CCCl | C=CCO + Cl | 24.5 |
| 4-(trifluoromethyl)phenyl | FC(F)(F)c1ccc(CCl)cc1 | OCc1ccc(C(F)(F)F)cc1 + Cl | 24.5 |
| hydroxymethyl | OCCCl | OCCO + Cl | 24.8 |
| cyclopropyl | ClCC1CC1 | OCC1CC1 + Cl | 24.9 |
| isopropenyl | C=C(C)CCl | C=C(C)CO + Cl | 25.7 |
| cyclobutyl | ClCC1CCC1 | OCC1CCC1 + Cl | 29.1 |
| dimethylamino | CN(C)CCl | CN(C)CO + Cl | 30.6 |
| dimethylphosphino | CP(C)CCl | CP(C)CO + Cl | 35.1 |
| silyl | [SiH3]CCl | OC[SiH3] + Cl | 38.4 |